Conformers of COC(=O)[C@]12CCC[C@@H]1CC[C@@H](NC(C)=O)S2, calculated (gas phase, atoms numbered as in the SMILES, hydrogens last, from a machine-learned potential, ±0.1 kcal/mol):

{"conformer": "1", "shape": "C1-O2-C3-O4 5°; O2-C3-C5-C6 -41°; C11-C12-N13-C14 -146°; C12-N13-C14-C15 -173°; C3 on C5 axial; C6 on C5 equatorial; C8 on C9 equatorial; N13 on C12 equatorial", "relative_energy_kcal_per_mol": 0.00}
{"conformer": "2", "shape": "C1-O2-C3-O4 4°; O2-C3-C5-C6 -36°; C11-C12-N13-C14 -139°; C12-N13-C14-C15 -176°; C3 on C5 axial; C6 on C5 equatorial; C8 on C9 equatorial; N13 on C12 equatorial", "relative_energy_kcal_per_mol": 0.04}
{"conformer": "3", "shape": "C1-O2-C3-O4 5°; O2-C3-C5-C6 -37°; C11-C12-N13-C14 -141°; C12-N13-C14-C15 -178°; C3 on C5 axial; C6 on C5 equatorial; C8 on C9 equatorial; N13 on C12 equatorial", "relative_energy_kcal_per_mol": 0.10}
{"conformer": "4", "shape": "C1-O2-C3-O4 2°; O2-C3-C5-C6 -20°; C11-C12-N13-C14 -154°; C12-N13-C14-C15 12°; C3 on C5 axial; C6 on C5 equatorial; C8 on C9 equatorial; N13 on C12 equatorial", "relative_energy_kcal_per_mol": 0.55}